# Proton affinities of CC(=O)c1ccc2ccc(C(C)(C)C)nc2c1 (calculated, gas phase, 298.15 K, machine-learned potential, ±0.6 kcal/mol)

ion formed: atom | proton affinity (kcal/mol)
CC(=O)c1ccc2ccc(C(C)(C)C)[nH+]c2c1: N | 231.7
CC(=[OH+])c1ccc2ccc(C(C)(C)C)nc2c1: O | 209.1